## Calculated conformers (gas phase, atoms numbered as in the SMILES, hydrogens last, ±0.4 kJ/mol)

### C/C=C/N1[C@H](C#N)N[C@@H](S(N)(=O)=O)[C@@H](F)[C@@H]1C(=O)O

| conformer | shape | relative energy (kJ/mol) |
| --- | --- | --- |
| 1 | C2-C3-N4-C5 2°; N8-C9-S10-N11 160°; C9-S10-N11-H28 122°; C14-C16-C17-O18 3°; C16-C17-O19-H32 176° | 0.00 |
| 2 | C2-C3-N4-C5 163°; N8-C9-S10-N11 -72°; C9-S10-N11-H28 64°; C14-C16-C17-O18 13°; C16-C17-O19-H32 3° | 5.05 |
| 3 | C2-C3-N4-C5 158°; N8-C9-S10-N11 49°; C9-S10-N11-H28 62°; C14-C16-C17-O18 8°; C16-C17-O19-H32 175° | 6.01 |
| 4 | C2-C3-N4-C5 -163°; N8-C9-S10-N11 52°; C9-S10-N11-H28 106°; C14-C16-C17-O18 46°; C16-C17-O19-H32 2° | 10.38 |
| 5 | C2-C3-N4-C5 11°; N8-C9-S10-N11 180°; C9-S10-N11-H28 -99°; C14-C16-C17-O18 27°; C16-C17-O19-H32 -180° | 10.72 |

### C/C=C\N1[C@@H](C#N)N[C@@H](S(N)(=O)=O)[C@@H](F)[C@@H]1C(=O)O

| conformer | shape | relative energy (kJ/mol) |
| --- | --- | --- |
| 1 | C2-C3-N4-C5 -154°; N8-C9-S10-N11 47°; C9-S10-N11-H28 -128°; C14-C16-C17-O18 -107°; C16-C17-O19-H32 -179° | 0.00 |
| 2 | C2-C3-N4-C5 -155°; N8-C9-S10-N11 47°; C9-S10-N11-H28 -127°; C14-C16-C17-O18 68°; C16-C17-O19-H32 -180° | 6.64 |
| 3 | C2-C3-N4-C5 158°; N8-C9-S10-N11 47°; C9-S10-N11-H28 101°; C14-C16-C17-O18 28°; C16-C17-O19-H32 5° | 7.38 |
| 4 | C2-C3-N4-C5 -153°; N8-C9-S10-N11 -72°; C9-S10-N11-H28 -125°; C14-C16-C17-O18 61°; C16-C17-O19-H32 -179° | 8.04 |

### NC(=O)C=C=CS

| conformer | shape | relative energy (kJ/mol) |
| --- | --- | --- |
| 1 | H8-N1-C2-O3 176°; N1-C2-C4-C5 2°; C5-C6-S7-H12 0° | 0.00 |
| 2 | H8-N1-C2-O3 177°; N1-C2-C4-C5 1°; C5-C6-S7-H12 157° | 3.10 |
| 3 | H8-N1-C2-O3 -8°; N1-C2-C4-C5 -175°; C5-C6-S7-H12 6° | 9.80 |

### C=Cc1ccc2nc(C=O)[nH]c2c1

| conformer | shape | relative energy (kJ/mol) |
| --- | --- | --- |
| 1 | C1-C2-C3-C4 0°; N7-C8-C9-O10 -180° | 0.00 |
| 2 | C1-C2-C3-C4 -179°; N7-C8-C9-O10 -180° | 1.62 |
| 3 | C1-C2-C3-C4 0°; N7-C8-C9-O10 0° | 28.89 |
| 4 | C1-C2-C3-C4 -180°; N7-C8-C9-O10 0° | 30.59 |

### C1OC[C@@H]2SCC[C@H]2O1

| conformer | shape | relative energy (kJ/mol) |
| --- | --- | --- |
| 1 | S5 on C4 equatorial; C7 on C8 equatorial | 0.00 |
| 2 | differs in other angles | 23.75 |

### O=[N+]([O-])c1ccc2ccc(CO)cc2n1

| conformer | shape | relative energy (kJ/mol) |
| --- | --- | --- |
| 1 | O1-N2-C4-C5 -179°; C9-C10-C11-O12 52°; C10-C11-O12-H22 62° | 0.00 |
| 2 | O1-N2-C4-C5 -2°; C9-C10-C11-O12 -42°; C10-C11-O12-H22 172° | 3.46 |
| 3 | O1-N2-C4-C5 0°; C9-C10-C11-O12 -30°; C10-C11-O12-H22 175° | 3.54 |